A distorted molecule, calculated positions (Å) and forces (kcal/mol/Å, ±0.2). Atoms in the order of the SMILES, hydrogens last

## C=C(/C=C/N(C)C)c1ccc(C#N)cc1

Energy above the relaxed shape: 189.2 kcal/mol

atom x y z Fx Fy Fz
C1 -0.167 -2.995 -0.325 7.5 -4.4 37.7
C2 -0.105 -1.629 -0.086 48.1 -53.8 -118.9
C3 0.769 -0.852 -1.130 -74.0 -277.7 -10.9
C4 1.115 0.283 -0.903 96.9 259.7 2.7
N5 2.072 0.962 -1.702 -72.3 156.1 160.1
C6 1.762 2.633 -1.744 14.1 -149.2 -164.8
C7 2.450 0.506 -2.842 120.0 -41.8 -96.1
C8 -0.817 -0.932 0.963 -10.6 30.8 -284.2
C9 -0.527 -1.288 2.075 -12.8 -32.6 305.3
C10 -1.455 -0.581 2.972 186.3 -234.0 207.7
C11 -2.320 0.260 2.823 -205.3 208.2 -54.6
C12 -3.222 0.970 3.832 177.0 -202.7 -293.7
N13 -3.569 1.464 4.705 -130.0 166.3 280.2
C14 -2.496 0.721 1.471 101.3 -119.1 35.4
C15 -1.741 0.055 0.565 -8.3 24.0 -17.1
H16 0.454 -3.632 -1.029 -17.0 36.9 11.5
H17 -0.661 -3.672 0.418 0.9 20.1 -15.3
H18 1.315 -1.534 -1.921 -34.8 35.6 35.3
H19 0.823 1.014 -0.151 -12.5 -21.2 8.1
H20 0.916 2.646 -2.467 15.1 9.2 2.8
H21 2.584 3.177 -2.111 25.4 6.8 -3.9
H22 1.389 2.886 -0.921 -55.2 48.3 162.9
H23 1.828 0.275 -3.617 -65.9 -8.9 -47.6
H24 3.184 1.199 -3.286 2.1 -9.6 1.6
H25 2.955 -0.428 -2.643 16.4 -13.9 -8.1
H26 0.114 -2.084 2.526 -11.6 23.4 -23.6
H27 -1.408 -1.044 4.194 1.7 33.1 -79.4
H28 -3.070 1.400 1.143 -102.6 115.4 -40.0
H29 -1.795 0.318 -0.491 0.3 -5.0 7.0

Bond to hydrogen, length, relaxed length, force on H away from its neighbour:
C1–H16 1.134 1.081 -37.2
C1–H17 1.120 1.080 -22.7
C3–H18 1.179 1.083 -60.4
C4–H19 1.089 1.083 -5.3
C6–H20 1.113 1.097 -13.2
C6–H21 1.052 1.088 24.7
C6–H22 0.938 1.087 177.8
C7–H23 1.020 1.097 78.4
C7–H24 1.103 1.086 -5.3
C7–H25 1.080 1.088 18.2
C9–H26 1.117 1.080 -32.9
C10–H27 1.308 1.080 -85.9
C14–H28 0.948 1.080 158.7
C15–H29 1.090 1.081 -8.0